# Conformers of CCCN(C)/C=C\[Si](C)(C)C, computed (gas phase, atoms numbered as in the SMILES, hydrogens last, ±0.004 eV)

| conformer | shape | energy above the lowest (eV) |
| --- | --- | --- |
| 1 | C1-C2-C3-N4 60°; C2-C3-N4-C5 63°; C3-N4-C6-C7 163°; C6-C7-Si8-C9 73° | 0.000 |
| 2 | C1-C2-C3-N4 59°; C2-C3-N4-C5 65°; C3-N4-C6-C7 159°; C6-C7-Si8-C9 -173° | 0.011 |
| 3 | C1-C2-C3-N4 179°; C2-C3-N4-C5 70°; C3-N4-C6-C7 160°; C6-C7-Si8-C9 -58° | 0.013 |
| 4 | C1-C2-C3-N4 60°; C2-C3-N4-C5 -103°; C3-N4-C6-C7 177°; C6-C7-Si8-C9 -59° | 0.067 |